Electron affinities of radicals, computed (gas phase, 298.15 K, machine-learned potential, ±1.9 kJ/mol):

radical	anion	electron affinity (kJ/mol)
[O]B(O)C=CCBr	[O-]B(O)C=CCBr	337.9
[NH]CC=C=CC1CCC1	[NH-]CC=C=CC1CCC1	100.1